**Calculated tautomeric equilibria (gas phase, 298.15 K, from a machine-learned potential, ±0.3 kcal/mol)**

tautomer A: tautomer B | ΔH (A to B) (kcal/mol) | ΔG (A to B) (kcal/mol) | B at equilibrium (%)
[O-][N+](O)=C(O)Cl: O=[N+]([O-])C(O)Cl | -14.6 | -14.5 | >99
C=C(O)NC(O)S: CC(=O)NC(O)S | -25.2 | -25.2 | >99
CC(O)=NC(O)S: CC(=O)NC(O)S | -11.5 | -12.4 | >99
COC(O)C(=O)S: COC(=O)C(O)S | -8.8 | -9.3 | >99
COC(O)=C(O)S: COC(=O)C(O)S | -27.8 | -27.3 | >99
COC(O)C(O)=S: COC(=O)C(O)S | -12.9 | -13.4 | >99
N=C(O)C(O)S: NC(=O)C(O)S | -13.9 | -13.9 | >99
NC(O)C(O)=S: NC(=O)C(O)S | -12.5 | -13.3 | >99
NC(O)=C(O)S: NC(=O)C(O)S | -21.2 | -21.2 | >99
NC(O)C(=O)S: NC(=O)C(O)S | -8.5 | -8.7 | >99
O=C(S)CO: O=CC(O)S | 8.2 | 8.6 | <1
OCC(O)=S: O=CC(O)S | 4.8 | 4.9 | <1
OC=C(O)S: O=CC(O)S | -7.5 | -7.5 | >99
C=C(O)C(C)(OC)OC: COC(C)(OC)C(C)=O | -9.2 | -10.1 | >99